Tautomers, computed (isolated molecules, 298.15 K, machine-learned potential, ±1.9 kJ/mol):

| tautomer A | tautomer B | ΔH (A to B) (kJ/mol) | ΔG (A to B) (kJ/mol) | B at equilibrium (%) |
| --- | --- | --- | --- | --- |
| CC(=O)CC(C)NC(C)=O | C=C(O)CC(C)NC(=C)O | 153 | 160 | <1 |
| CC(=O)CC(C)NC(C)=O | CC(=O)NC(C)C=C(C)O | 26 | 30 | <1 |
| CC(=O)CC(C)NC(C)=O | C=C(O)NC(C)C=C(C)O | 141 | 147 | <1 |
| CC(=O)CC(C)NC(C)=O | CC(=O)CC(C)N=C(C)O | 46 | 51 | <1 |
| CC(=O)CC(C)OP(=O)(O)O | CC(O)=CC(C)OP(=O)(O)O | 60 | 58 | <1 |
| CC(=O)CC(C)OP(=O)(O)O | C=C(O)CC(C)OP(=O)(O)O | 62 | 65 | <1 |
| CC(=O)CC(C)P(=O)(O)O | CC(O)=CC(C)P(=O)(O)O | 35 | 35 | <1 |
| CC(=O)CC(C)P(=O)(O)O | C=C(O)CC(C)P(=O)(O)O | 49 | 53 | <1 |
| CC(=O)CC(C)S(C)(=O)=O | C=C(O)CC(C)S(C)(=O)=O | 48 | 57 | <1 |
| CC(=O)CC(C)S(C)(=O)=O | CC(O)=CC(C)S(C)(=O)=O | 25 | 31 | <1 |
| CC(=O)CC(C)[N+](=O)[O-] | CC(O)=CC(C)[N+](=O)[O-] | 33 | 37 | <1 |
| CC(=O)CC(C)[N+](=O)[O-] | CC(=O)CC(C)=[N+]([O-])O | 48 | 46 | <1 |
| CC(=O)CC(C)[N+](=O)[O-] | C=C(O)CC(C)[N+](=O)[O-] | 48 | 50 | <1 |
| CC(=O)CC(C)[N+](=O)[O-] | CC(=O)C=C(C)[NH+]([O-])O | 128 | 127 | <1 |
| CC(=O)NC(C)C | C=C(O)NC(C)C | 104 | 108 | <1 |
| CC(=O)NC(C)C | CC(O)=NC(C)C | 54 | 56 | <1 |